Computed proton affinities (isolated molecules, 298.15 K, machine-learned potential, ±0.5 kcal/mol)

CC(C)(C)NC(N)=O

ion formed: atom | proton affinity (kcal/mol)
CC(C)(C)NC(N)=[OH+]: O | 216.2

CC(=O)ONC[N+](=O)[O-]

CC(=[OH+])ONC[N+](=O)[O-]: O | 195.3
CC(=O)O[NH2+]C[N+](=O)[O-]: N | 193.9

CC(=O)OOCC(C)C

CC(=[OH+])OOCC(C)C: O | 200.8
CC(=O)O[OH+]CC(C)C: O | 190.9

CC(=O)OCP(C)(C)=O

CC(=O)OCP(C)(C)=[OH+]: O | 224.2

C=CN(C)CCN

C=C[NH+](C)CCN: N | 229.6
C=CN(C)CC[NH3+]: N | 224.4

CCCP(C)(C)=O

CCCP(C)(C)=[OH+]: O | 222.4

N#CC=C=C[SiH3]

[NH+]#CC=C=C[SiH3]: N | 195.0

NC(CO)C1CC1F

[NH3+]C(CO)C1CC1F: N | 224.9

N#CC(CC(F)F)N=O

[NH+]#CC(CC(F)F)N=O: N | 185.6

CS(=O)(=O)C(Br)CO

CS(=O)(=[OH+])C(Br)CO: O | 196.3